# Bonds broken and formed (calculated, isolated molecules, 298.15 K, bond dissociation enthalpies in kJ/mol, machine-learned potential, ±3 kJ/mol)

NC(=O)c1ccc2nc(S)[nH]c2c1 + hydrogen ([H][H]) -> NC(=O)c1ccc2nc[nH]c2c1 + hydrogen sulfide (S); broken C-S in NC(=O)c1ccc2nc(S)[nH]c2c1 385.2, H-H in hydrogen ([H][H]) 435.4; formed C-H in NC(=O)c1ccc2nc[nH]c2c1 485.2, S-H in hydrogen sulfide (S) 380.5; ΔH 820.6 - 865.7 = -45.1 kJ/mol

NC(=O)c1ccc2nc([N+](=O)[O-])[nH]c2c1 + chloromethane (CCl) -> methane (C) + NC(=O)c1cc2[nH]c([N+](=O)[O-])nc2cc1Cl; broken H-C in NC(=O)c1ccc2nc([N+](=O)[O-])[nH]c2c1 466.0, C-Cl in chloromethane (CCl) 349.7; formed H-C in methane (C) 438.0, C-Cl in NC(=O)c1cc2[nH]c([N+](=O)[O-])nc2cc1Cl 382.7; ΔH 815.7 - 820.7 = -5.0 kJ/mol